**Geometry and vibrations, computed (gas phase, Å, at the energy minimum)**

**CO[C@](N)(C#N)Cc1ccncc1, C9H11N3O**

Harmonic vibrations (cm^-1): 39, 70, 73, 103, 144, 169, 224, 239, 270, 312, 350, 387, 416, 419, 463, 495, 589, 598, 630, 678, 738, 771, 794, 828, 855, 891, 905, 983, 994, 1005, 1009, 1032, 1094, 1109, 1119, 1185, 1205, 1214, 1238, 1247, 1254, 1294, 1304, 1373, 1390, 1446, 1480, 1483, 1507, 1519, 1532, 1610, 1648, 1657, 2288, 3020, 3078, 3088, 3135, 3157, 3172, 3176, 3194, 3207, 3517, 3617
Zero-point energy: 5.271 eV
Entropy at 298.15 K (vibrations below 60 cm^-1 counted as 60): 460.3 J/(mol K)
Rotational constants (GHz): 1.796, 0.477, 0.435

24
CO[C@](N)(C#N)Cc1ccncc1 C9H11N3O
H -2.9641 0.6429 -0.8488
C 0.7077 0.7093 0.9625
N -1.4521 -0.4044 1.1451
C 2.0480 -1.1981 -2.0255
C 1.9821 -2.6398 -0.2698
N 2.2627 -2.4313 -1.5574
H -1.1733 -1.1199 0.4866
O -1.0322 1.3336 -0.4874
H -2.3794 2.0001 -1.8231
H 1.1428 1.6715 0.6990
H 1.2843 -1.8913 1.6192
C -0.8162 0.8406 0.8223
H 1.3939 0.8206 -1.6977
C -1.3008 1.8538 1.7996
H -2.8522 2.2745 -0.1340
C 1.4877 -1.6585 0.5827
C 1.2621 -0.3778 0.0861
C 1.5545 -0.1524 -1.2568
H 0.9269 0.5004 2.0077
H 2.1643 -3.6405 0.1005
C -2.3881 1.5695 -0.8275
H -2.4588 -0.3308 1.1616
N -1.6826 2.6684 2.5253
H 2.2830 -1.0402 -3.0701

**COC[C@](N)(C#N)CC#N, C6H9N3O**

Harmonic vibrations (cm^-1): 59, 78, 98, 113, 156, 183, 211, 237, 316, 351, 368, 378, 402, 417, 482, 578, 713, 734, 882, 924, 937, 981, 1017, 1054, 1148, 1168, 1190, 1231, 1248, 1255, 1298, 1327, 1379, 1430, 1465, 1482, 1502, 1506, 1521, 1659, 2280, 2303, 2989, 3008, 3038, 3070, 3071, 3127, 3156, 3503, 3592
Zero-point energy: 4.130 eV
Entropy at 298.15 K (vibrations below 60 cm^-1 counted as 60): 433.8 J/(mol K)
Rotational constants (GHz): 2.565, 0.795, 0.705

19
COC[C@](N)(C#N)CC#N C6H9N3O
N 0.7936 3.2276 2.4493
H -0.4265 -3.4511 -1.4398
H 0.3265 -2.2188 -2.4773
C 0.1568 1.9424 0.2610
N -1.9790 -0.0321 2.1225
C -1.0820 0.1616 1.4186
H 1.3235 -1.0377 1.1361
H -0.7909 2.3151 -0.1257
C -0.4404 -2.4033 -1.7204
H -1.1135 0.0537 -1.2392
C 0.5008 2.6791 1.4752
N 1.3373 -0.0283 1.0666
H 0.9377 2.1131 -0.4791
H -1.4199 -2.1518 -2.1348
C 0.0738 0.4306 0.5260
C -0.1646 -0.2788 -0.8020
O -0.1842 -1.6559 -0.5490
H 1.4945 0.3521 1.9918
H 0.6564 -0.0177 -1.4797

**COC[C@](N)(C#N)CSC, C6H12N2OS**

Harmonic vibrations (cm^-1): 55, 76, 93, 108, 118, 154, 168, 195, 233, 255, 263, 331, 364, 393, 403, 441, 580, 676, 720, 727, 783, 856, 937, 956, 987, 1002, 1012, 1047, 1127, 1166, 1188, 1230, 1241, 1245, 1277, 1321, 1351, 1360, 1425, 1454, 1476, 1481, 1501, 1502, 1506, 1520, 1642, 2278, 2990, 3004, 3038, 3050, 3059, 3064, 3122, 3140, 3152, 3156, 3492, 3580
Zero-point energy: 4.964 eV
Entropy at 298.15 K (vibrations below 60 cm^-1 counted as 60): 462.5 J/(mol K)
Rotational constants (GHz): 2.021, 0.631, 0.547

22
COC[C@](N)(C#N)CSC C6H12N2OS
H -1.5134 -2.4569 -3.4457
N 0.8155 -1.0466 -0.3479
H 1.6439 -1.0865 0.2331
H 0.4503 0.3444 3.6872
O 1.2811 0.6178 1.8087
H -2.6189 -1.9302 -2.1666
N 1.9448 2.0425 -1.4250
H 1.0869 -1.2774 -1.2965
C 0.0542 0.6988 1.1328
H -0.9690 -2.4617 -1.7542
S -0.9818 -0.2636 -2.7615
H -0.3544 1.7147 1.1858
H -1.3925 1.4001 -1.1186
H -0.6704 -0.0026 1.5618
H -1.7838 -0.2191 -0.5168
C 1.2196 1.2889 -0.9307
H 0.8289 2.0293 3.2547
C -1.0501 0.3674 -1.0693
C 0.2873 0.3063 -0.3208
C 1.1600 0.9915 3.1641
C -1.5801 -1.9450 -2.4885
H 2.1420 0.8880 3.6141